Isomers (computed, gas phase, 298.15 K)

**C10H8N2O2S (±0.03 eV)**

isomer: enthalpy above the lowest of these (eV)
CS(=O)(=O)c1ccc2c(C#N)c[nH]c2c1: 0.000
CS(=O)(=O)c1c[nH]c2cc(C#N)ccc12: 0.024
C#Cc1nc2ccc(S(C)(=O)=O)cc2[nH]1: 1.406
C#Cc1ccc2nc(S(C)(=O)=O)[nH]c2c1: 1.524
CSc1ccc2ccc([N+](=O)[O-])cc2n1: 2.062
CSc1ccc2ccc([N+](=O)[O-])nc2c1: 2.256
O=[N+]([O-])c1csc(Cc2ccccc2)n1: 2.536
O=[N+]([O-])c1nc(Cc2ccccc2)cs1: 2.691

**C8H16F3NSi (±0.01 eV)**

CN(/C=C/C(F)(F)F)C[Si](C)(C)C: 0.000
CN(/C=C\C(F)(F)F)C[Si](C)(C)C: 0.207

**C13H25N (±0.03 eV)**

CC(C)(C)[C@H]1CC[C@]2(C)CNC[C@@H]2C1: 0.000
C1CCC[C@H]2CNCCCC[C@H]2CC1: 0.836
C=C[C@H](N/C=C/C(C)(C)C)C(C)(C)C: 1.151
C=C[C@H](C[C@@H](C=C)C(C)(C)C)N(C)C: 1.834

**C14H18O2 (±0.011 eV)**

COC[C@H]1CC[C@@H](Cc2ccccc2)C1=O: 0.000
COC[C@H]1CC[C@H](Cc2ccccc2)C1=O: 0.006